**Calculated dissociation curves (gas phase, molecules kept rigid in the shapes that they have in contact, zero with the same shapes far apart, ±0.1 kcal/mol)**

**C[SiH2]OC(C)=O and CCl, Si···Cl**

distance (Å),energy (kcal/mol)
3.63,-1.8
3.83,-3.3
4.03,-3.7
4.23,-3.5
4.43,-3.1
4.73,-2.4
5.03,-1.8
5.53,-1.2
6.03,-0.8
7.03,-0.4
8.03,-0.2
10.03,-0.1

**O/C=C/CCO and Fc1ccccc1, C···C**

distance (Å),energy (kcal/mol)
2.95,-2.8
3.15,-4.5
3.35,-5.0
3.55,-4.7
3.75,-4.2
4.05,-3.3
4.35,-2.5
4.85,-1.4
5.35,-0.8
6.35,-0.2
7.35,-0.1
9.35,0.0

**C=CC(F)(F)F and c1ccncc1, H···N**

distance (Å),energy (kcal/mol)
1.99,-1.4
2.19,-3.0
2.39,-3.4
2.59,-3.2
2.79,-2.8
3.09,-2.2
3.39,-1.6
3.89,-1.0
4.39,-0.6
5.39,-0.3
6.39,-0.1
8.39,0.0